# Calculated geometry (gas phase, Å, at the energy minimum)

24
C9H11BO3
H 0.29 -1.73 0.01
H 2.13 -2.82 -0.04
O -2.15 -1.00 -0.90
H 0.67 3.27 1.75
H 0.70 1.80 -0.23
C -2.02 0.53 1.33
C 0.25 -1.05 -0.84
H -2.80 1.23 3.20
C -0.08 2.50 1.64
H -2.78 -0.23 1.20
C -0.98 -0.19 -0.87
H 4.12 -2.40 -2.66
H -2.08 -1.58 -1.66
H 1.11 -0.31 -2.58
O 2.78 -2.81 -0.74
C -0.07 1.68 0.52
C -1.04 0.69 0.36
O 3.37 -1.80 -2.77
H -1.08 2.98 3.48
B 2.49 -1.91 -1.73
C 1.22 -1.02 -1.76
H -0.94 0.45 -1.76
C -2.03 1.36 2.45
C -1.07 2.34 2.61
SMILES: OB(O)/C=C/[C@@H](O)c1ccccc1

13
C4H4BrF3O
F -0.60 -1.30 2.69
Br 0.91 0.68 -2.89
C 0.15 -0.20 0.77
C -0.26 -0.22 -0.49
H 0.47 0.70 1.26
F 1.42 -1.69 2.05
O 0.09 2.11 -0.63
H -0.58 -1.14 -0.97
H -1.26 1.12 -1.83
H 0.03 2.88 -1.19
F -0.25 -2.52 0.96
C -0.30 1.00 -1.34
C 0.18 -1.43 1.61
SMILES: O[C@@H](Br)/C=C/C(F)(F)F

17
C7H7BrOS
S -0.87 2.04 0.21
C -0.34 2.95 1.56
H 0.85 -1.29 0.24
C 0.86 0.98 1.77
C 0.58 2.26 2.31
H -0.73 3.93 1.74
H -1.12 0.00 -1.72
H 0.55 -3.68 -1.99
H 1.55 0.27 2.20
H -0.19 -1.85 -3.10
C -0.46 -0.74 -1.29
Br -2.21 -2.83 -2.10
C 0.21 -0.51 -0.15
C 0.15 0.71 0.62
O 0.52 -2.88 -1.46
H 1.04 2.66 3.20
C -0.37 -2.01 -2.04
SMILES: O[C@@H](Br)/C=C/c1cccs1

17
C7H7BrOS
H 1.74 -0.71 -3.82
H 1.89 1.51 0.92
H -0.83 -0.64 -3.31
H -0.95 -0.96 1.03
C 1.27 -0.41 -2.90
C 0.84 0.37 -0.59
O -0.98 -0.88 3.09
C 0.24 0.65 1.83
C 1.02 0.88 0.77
C -0.31 0.08 -1.28
S 2.22 0.11 -1.58
C -0.93 -0.26 1.86
H 0.47 1.11 2.78
C -0.06 -0.37 -2.60
H -1.30 0.23 -0.88
Br -2.61 0.80 1.58
H -1.71 -1.49 3.10
SMILES: O[C@@H](Br)/C=C\c1cccs1

22
C9H8F3NO
H 2.86 -2.36 0.65
C 0.23 -0.82 -0.80
H -0.22 1.89 -0.30
H 0.73 -1.23 1.25
C -1.29 1.44 1.44
H -1.59 0.10 -1.43
F -0.39 2.53 3.30
N 2.65 -2.11 -1.38
F -0.23 3.55 1.41
C -1.01 2.73 2.13
H -2.01 -1.78 -0.08
C 0.67 -0.96 -2.11
C 1.88 -1.61 -2.34
C -1.08 -0.13 -0.48
C 2.22 -1.96 -0.12
O -1.91 -0.93 0.34
H 2.24 -1.74 -3.36
F -2.14 3.39 2.40
C -0.82 1.17 0.23
C 1.03 -1.33 0.22
H 0.09 -0.59 -2.94
H -1.90 0.74 1.99
SMILES: O[C@@H](/C=C/C(F)(F)F)c1ccncc1

22
C9H8F3NO
H -0.04 -3.47 -1.49
N 0.45 -3.59 0.50
O -0.27 1.10 1.99
H -0.51 -1.04 -1.48
F -1.56 3.06 -0.88
C -0.20 -1.54 -0.57
H -1.28 0.85 0.21
C 0.34 -1.53 1.75
F -0.60 3.34 -2.79
H 0.90 -3.46 2.51
C -0.06 -0.83 0.62
C -0.73 2.49 -1.77
C 0.06 -2.90 -0.57
F -1.37 1.41 -2.24
H 1.44 2.63 -1.68
C 0.58 -2.89 1.64
C -0.30 0.66 0.64
C 0.78 1.36 -0.14
C 0.61 2.16 -1.19
H 0.46 -1.02 2.70
H 1.78 1.18 0.23
H -0.49 2.03 2.00
SMILES: O[C@@H](/C=C\C(F)(F)F)c1ccncc1